**Electron affinities of radicals, calculated (gas phase, 298.15 K, ±0.4 kcal/mol)**

radical	anion	electron affinity (kcal/mol)
[CH2]C(=O)OC(O)S	[CH2-]C(=O)OC(O)S	57.1
CC(=O)OC([O])S	CC(=O)OC([O-])S	77.3
CC(=O)OC(O)[S]	CC(=O)OC(O)[S-]	64.9